**Computed tautomeric equilibria (gas phase, 298.15 K, ±3 kJ/mol)**

tautomer A	tautomer B	ΔH (A to B) (kJ/mol)	ΔG (A to B) (kJ/mol)
NC(=O)c1nc2ccc(Br)cc2[nH]1	N=C(O)c1nc2ccc(Br)cc2[nH]1	50.9	52.9
NC(=O)c1nc2ccc(Br)cc2[nH]1	NC(O)=C1N=c2ccc(Br)cc2=N1	95.3	97.2
NC(=O)c1nc2ccc(Br)cc2[nH]1	N=C(O)c1nc2cc(Br)ccc2[nH]1	61.9	63.0
NC(=O)c1nc2ccc(Br)cc2[nH]1	N=C(O)C1N=c2ccc(Br)cc2=N1	213.1	213.4
NC(=O)c1nc2ccc(C(=O)O)cc2[nH]1	NC(O)=C1N=c2ccc(C(=O)O)cc2=N1	95.6	97.6
NC(=O)c1nc2ccc(C(=O)O)cc2[nH]1	NC(=O)c1nc2cc(C(=O)O)ccc2[nH]1	-1.0	-1.0
NC(=O)c1nc2ccc(C(=O)O)cc2[nH]1	N=C(O)C1N=c2ccc(C(=O)O)cc2=N1	219.1	219.1
NC(=O)c1nc2ccc(C(=O)O)cc2[nH]1	NC(=O)C1=NC2=CC(C(=O)O)C=CC2=N1	184.7	181.8